## Computed electron affinities of radicals (gas phase, 298.15 K, ±0.6 kcal/mol)

radical,anion,electron affinity (kcal/mol)
CC(CCO)(c1nnncc1B([O])O)C(F)F,CC(CCO)(c1nnncc1B([O-])O)C(F)F,102.2
CC(CC[O])C1(Oc2cocn2)CCCO1,CC(CC[O-])C1(Oc2cocn2)CCCO1,51.2
CC(CCO)OC1=C(C(F)(F)F)C(F)=N[N]1,CC(CCO)Oc1[n-]nc(F)c1C(F)(F)F,78.6
CC(CCO)C1=C(C(=O)O)C=N[N]1,CC(CCO)c1[n-]ncc1C(=O)O,87.7
CC(CCO)c1[nH]ncc1C([O])=O,CC(CCO)c1[nH]ncc1C(=O)[O-],93.4